**Conformers (calculated, isolated molecules, atoms numbered as in the SMILES, hydrogens last, ±0.4 kJ/mol)**

C=C[C@@H](OC)OC/C=C\Oc1ccccc1

conformer,shape,energy above the lowest (kJ/mol)
1,C1-C2-C3-O4 4°; C2-C3-O4-C5 -169°; C2-C3-O6-C7 -56°; C3-O6-C7-C8 -85°; O6-C7-C8-C9 120°,0.00
2,C1-C2-C3-O4 111°; C2-C3-O4-C5 -82°; C2-C3-O6-C7 173°; C3-O6-C7-C8 -72°; O6-C7-C8-C9 108°,1.12
3,C1-C2-C3-O4 7°; C2-C3-O4-C5 -171°; C2-C3-O6-C7 -63°; C3-O6-C7-C8 176°; O6-C7-C8-C9 -135°,1.41
4,C1-C2-C3-O4 138°; C2-C3-O4-C5 -174°; C2-C3-O6-C7 -57°; C3-O6-C7-C8 -167°; O6-C7-C8-C9 127°,3.88
5,C1-C2-C3-O4 1°; C2-C3-O4-C5 -173°; C2-C3-O6-C7 -60°; C3-O6-C7-C8 96°; O6-C7-C8-C9 -125°,7.20

C=C[C@@H](OC)OC/C=C\P(C)C

conformer,shape,energy above the lowest (kJ/mol)
1,C1-C2-C3-O4 -132°; C2-C3-O4-C5 62°; C2-C3-O6-C7 176°; C3-O6-C7-C8 -64°; O6-C7-C8-C9 119°,0.00
2,C1-C2-C3-O4 7°; C2-C3-O4-C5 -173°; C2-C3-O6-C7 -66°; C3-O6-C7-C8 172°; O6-C7-C8-C9 134°,4.37
3,C1-C2-C3-O4 -151°; C2-C3-O4-C5 -171°; C2-C3-O6-C7 -70°; C3-O6-C7-C8 173°; O6-C7-C8-C9 125°,5.64
4,C1-C2-C3-O4 -151°; C2-C3-O4-C5 -170°; C2-C3-O6-C7 -67°; C3-O6-C7-C8 180°; O6-C7-C8-C9 -129°,6.02
5,C1-C2-C3-O4 130°; C2-C3-O4-C5 -174°; C2-C3-O6-C7 80°; C3-O6-C7-C8 179°; O6-C7-C8-C9 138°,9.00

C=C[C@@H](OC)OC/C=C\S(C)(=O)=O

conformer,shape,energy above the lowest (kJ/mol)
1,C1-C2-C3-O4 -130°; C2-C3-O4-C5 56°; C2-C3-O6-C7 171°; C3-O6-C7-C8 97°; O6-C7-C8-C9 -130°,0.00
2,C1-C2-C3-O4 119°; C2-C3-O4-C5 -78°; C2-C3-O6-C7 176°; C3-O6-C7-C8 -155°; O6-C7-C8-C9 57°,2.77
3,C1-C2-C3-O4 -131°; C2-C3-O4-C5 61°; C2-C3-O6-C7 170°; C3-O6-C7-C8 -179°; O6-C7-C8-C9 -172°,3.85
4,C1-C2-C3-O4 113°; C2-C3-O4-C5 -87°; C2-C3-O6-C7 166°; C3-O6-C7-C8 74°; O6-C7-C8-C9 -134°,5.54
5,C1-C2-C3-O4 141°; C2-C3-O4-C5 -172°; C2-C3-O6-C7 -58°; C3-O6-C7-C8 -174°; O6-C7-C8-C9 -120°,7.05

C=C[C@@H](OC)OC/C=C/[N+](=O)[O-]

conformer,shape,energy above the lowest (kJ/mol)
1,C1-C2-C3-O4 26°; C2-C3-O4-C5 68°; C2-C3-O6-C7 170°; C3-O6-C7-C8 178°; O6-C7-C8-C9 -1°,0.00
2,C1-C2-C3-O4 98°; C2-C3-O4-C5 53°; C2-C3-O6-C7 172°; C3-O6-C7-C8 179°; O6-C7-C8-C9 0°,0.10
3,C1-C2-C3-O4 114°; C2-C3-O4-C5 -78°; C2-C3-O6-C7 176°; C3-O6-C7-C8 -173°; O6-C7-C8-C9 -1°,0.77
4,C1-C2-C3-O4 131°; C2-C3-O4-C5 -173°; C2-C3-O6-C7 79°; C3-O6-C7-C8 -179°; O6-C7-C8-C9 2°,1.30
5,C1-C2-C3-O4 7°; C2-C3-O4-C5 -170°; C2-C3-O6-C7 -63°; C3-O6-C7-C8 176°; O6-C7-C8-C9 127°,1.73

C=C[C@@H](OC)OC/C=C\[N+](=O)[O-]

conformer,shape,energy above the lowest (kJ/mol)
1,C1-C2-C3-O4 4°; C2-C3-O4-C5 -172°; C2-C3-O6-C7 -61°; C3-O6-C7-C8 -173°; O6-C7-C8-C9 -178°,0.00
2,C1-C2-C3-O4 140°; C2-C3-O4-C5 -171°; C2-C3-O6-C7 -56°; C3-O6-C7-C8 -171°; O6-C7-C8-C9 180°,3.29
3,C1-C2-C3-O4 114°; C2-C3-O4-C5 -77°; C2-C3-O6-C7 175°; C3-O6-C7-C8 -178°; O6-C7-C8-C9 179°,3.94
4,C1-C2-C3-O4 133°; C2-C3-O4-C5 -173°; C2-C3-O6-C7 77°; C3-O6-C7-C8 178°; O6-C7-C8-C9 -179°,4.34

C=C[C@@H](OC)OC/C=C\c1ccc(Cl)cc1

conformer,shape,energy above the lowest (kJ/mol)
1,C1-C2-C3-O4 8°; C2-C3-O4-C5 -170°; C2-C3-O6-C7 -59°; C3-O6-C7-C8 -170°; O6-C7-C8-C9 -97°,0.00
2,C1-C2-C3-O4 5°; C2-C3-O4-C5 -173°; C2-C3-O6-C7 -60°; C3-O6-C7-C8 -169°; O6-C7-C8-C9 147°,0.47
3,C1-C2-C3-O4 -129°; C2-C3-O4-C5 61°; C2-C3-O6-C7 174°; C3-O6-C7-C8 -173°; O6-C7-C8-C9 -144°,1.41
4,C1-C2-C3-O4 10°; C2-C3-O4-C5 -168°; C2-C3-O6-C7 -62°; C3-O6-C7-C8 -104°; O6-C7-C8-C9 134°,2.13
5,C1-C2-C3-O4 112°; C2-C3-O4-C5 -84°; C2-C3-O6-C7 173°; C3-O6-C7-C8 -78°; O6-C7-C8-C9 110°,2.92